Calculated reaction thermochemistry (gas phase, 298.15 K, ±0.6 kcal/mol)

| reaction | type | reaction enthalpy (kcal/mol) | ΔG (kcal/mol) |
| --- | --- | --- | --- |
| O=C(NCBr)NCC(F)(F)F + O -> NCC(F)(F)F + O=C(O)NCBr | hydrolysis of the C(=O)-N bond | 1.7 | 0.0 |
| O=C(NCBr)NCC(F)(F)F + N -> NCNC(=O)NCC(F)(F)F + Br | exchange of bromine for amino | 1.4 | 2.3 |
| O=C(NCBr)NCC(F)(F)F + ClCl -> O=C(NCBr)NC(Cl)C(F)(F)F + Cl | chlorination of a saturated carbon | -25.2 | -24.2 |
| O=C(NCBr)NCC(F)(F)F + C -> CCNC(=O)NCBr + FC(F)F | exchange of groups with methane | 6.7 | 5.0 |
| O=C(NCBr)NCC1CC1 + C -> CC1CC1 + CNC(=O)NCBr | exchange of groups with methane | 5.3 | 2.6 |
| O=C(NCBr)NCC1CC1 + Cl -> O=C(NCCl)NCC1CC1 + Br | exchange of bromine for chlorine | 2.4 | 2.2 |
| O=C(NCBr)NCC1CC1 + ClCl -> O=C(NCBr)NCC1(Cl)CC1 + Cl | chlorination of a saturated carbon | -29.9 | -29.3 |
| O=C(NCBr)NCC1CC1 + O -> NCC1CC1 + O=C(O)NCBr | hydrolysis of the C(=O)-N bond | 5.3 | 3.4 |
| O=C(NCBr)NCCO -> O=CCNC(=O)NCBr + [H][H] | loss of hydrogen from the alcohol | 17.7 | 8.5 |
| O=C(NCBr)NCCO + O -> NCBr + O=C(O)NCCO | hydrolysis of the C(=O)-N bond | 0.1 | -1.6 |
| O=C(NCBr)NCCO + N -> NCNC(=O)NCCO + Br | exchange of bromine for amino | 1.6 | 2.7 |
| O=C(NCBr)NCCO + Cl -> O=C(NCCl)NCCO + Br | exchange of bromine for chlorine | 2.0 | 2.0 |